# Tautomeric equilibria (computed, gas phase, 298.15 K, from a machine-learned potential, ±2 kJ/mol)

| tautomer A | tautomer B | ΔH (A to B) (kJ/mol) | ΔG (A to B) (kJ/mol) | B at equilibrium (%) |
| --- | --- | --- | --- | --- |
| CCC1CC(C(C)(C)C)=C(O)O1 | CCC1CC(C(C)(C)C)C(=O)O1 | -105.4 | -103.0 | >99 |